# Electron affinities of radicals, computed (isolated molecules, 298.15 K, ±0.02 eV)

radical: anion; electron affinity (eV)
- [CH2]C(=O)NCOCOCBr: [CH2-]C(=O)NCOCOCBr; 2.199
- COC(=O)CC(=O)O[CH]S(C)(=O)=O: COC(=O)CC(=O)O[CH-]S(C)(=O)=O; 2.357
- [CH2]S(=O)(=O)COC(=O)CC(=O)OC: [CH2-]S(=O)(=O)COC(=O)CC(=O)OC; 2.558
- CC(=O)[N]COCOCBr: CC(=O)[N-]COCOCBr; 3.311
- COC(=O)[CH]C(=O)OCS(C)(=O)=O: COC(=O)[CH-]C(=O)OCS(C)(=O)=O; 3.363
- CC(C)(C)c1cc(C([NH])=O)nc(Br)n1: CC(C)(C)c1cc(C([NH-])=O)nc(Br)n1; 3.429